Calculated conformers of C[C@@H](CO)[C@@H]1C[C@@H]2C[C@H]3CC[C@@H]3[C@H]2S1 (gas phase, atoms numbered as in the SMILES, hydrogens last, ±0.1 kcal/mol):

conformer: shape | energy above the lowest (kcal/mol)
- 1: C1-C2-C3-O4 -156°; C2-C3-O4-H21 -52°; C1-C2-C5-C6 -57° | 0.00
- 2: C1-C2-C3-O4 -173°; C2-C3-O4-H21 -170°; C1-C2-C5-C6 66° | 0.28
- 3: C1-C2-C3-O4 67°; C2-C3-O4-H21 -68°; C1-C2-C5-C6 -178° | 0.41
- 4: C1-C2-C3-O4 -178°; C2-C3-O4-H21 -84°; C1-C2-C5-C6 61° | 0.57
- 5: C1-C2-C3-O4 -61°; C2-C3-O4-H21 66°; C1-C2-C5-C6 -179° | 0.91